Distorted molecules, calculated positions (Å) and forces (eV/Å, ±0.009). Atoms in the order of the SMILES, hydrogens last

CC(=O)C[C@@H](Br)[S@](C)=O

Energy above the relaxed shape: 0.262 eV

{"atoms": ["C", "C", "O", "C", "C", "Br", "S", "C", "O", "H", "H", "H", "H", "H", "H", "H", "H", "H"],
 "positions": [[2.39, -1.895, -1.182], [1.054, -1.158, -1.124], [0.249, -1.172, -2.055], [0.808, -0.329, 0.052], [-0.654, 0.094, 0.22], [-1.75, -1.405, 0.852], [-0.864, 1.445, 1.419], [-2.519, 1.915, 1.018], [0.077, 2.495, 0.921], [2.572, -2.279, -2.126], [3.16, -1.216, -0.895], [2.387, -2.657, -0.411], [1.376, 0.644, 0.014], [1.141, -0.778, 0.999], [-1.091, 0.412, -0.728], [-2.735, 2.749, 1.657], [-2.51, 2.179, -0.035], [-3.178, 1.057, 1.18]],
 "forces": [[-1.43, 0.788, 1.731], [-0.1, -0.578, -2.417], [0.95, -0.227, 1.013], [-0.526, 2.007, 2.304], [-0.312, -0.422, -0.361], [0.16, 0.133, -0.124], [1.537, -0.159, 0.524], [-0.016, -0.663, -0.781], [-0.575, -0.171, 0.061], [0.21, -0.805, -1.674], [0.664, 0.61, 0.131], [-0.036, -0.342, -0.01], [-0.258, -0.826, -0.344], [0.047, -0.176, -0.335], [0.106, -0.105, 0.017], [-0.288, 0.349, 0.191], [-0.207, 0.286, -0.077], [0.072, 0.3, 0.151]]}

Bond to hydrogen, length, relaxed length, force on H away from its neighbour:
C1–H10 1.035 1.085 1.862
C1–H11 1.066 1.090 0.903
C1–H12 1.084 1.090 0.233
C4–H13 1.127 1.097 -0.831
C4–H14 1.100 1.090 -0.202
C5–H15 1.091 1.089 -0.088
C8–H16 1.073 1.086 0.443
C8–H17 1.086 1.088 0.143
C8–H18 1.094 1.087 -0.256

FCC[C@@H](Br)C(F)(F)F

Energy above the relaxed shape: 0.531 eV

{"atoms": ["F", "C", "C", "C", "Br", "C", "F", "F", "F", "H", "H", "H", "H", "H"],
 "positions": [[-0.437, -2.259, 1.003], [0.77, -1.602, 0.796], [0.569, -0.509, -0.223], [-0.456, 0.518, 0.221], [0.178, 1.531, 1.748], [-0.804, 1.483, -0.897], [-1.345, 0.801, -1.916], [0.269, 2.118, -1.368], [-1.691, 2.398, -0.518], [1.49, -2.335, 0.437], [1.162, -1.127, 1.948], [0.218, -0.958, -1.155], [1.522, -0.019, -0.422], [-1.379, 0.041, 0.538]],
 "forces": [[0.256, 0.16, 0.035], [0.842, 1.133, 3.06], [0.059, 0.08, 0.198], [-0.01, 0.058, 0.009], [-0.015, 0.027, -0.014], [-0.014, 0.0, 0.023], [0.007, -0.004, -0.001], [0.01, 0.006, -0.009], [0.0, -0.014, -0.011], [0.036, 0.048, 0.188], [-1.15, -1.429, -3.521], [-0.003, -0.041, 0.024], [-0.009, -0.018, 0.013], [-0.01, -0.007, 0.008]]}

Bond to hydrogen, length, relaxed length, force on H away from its neighbour:
C2–H10 1.088 1.088 -0.071
C2–H11 1.306 1.089 -3.970
C3–H12 1.092 1.092 -0.003
C3–H13 1.090 1.090 -0.018
C4–H14 1.086 1.086 0.014

C#C[C@@H](CC#N)c1ccccc1

Energy above the relaxed shape: 0.237 eV

{"atoms": ["C", "C", "C", "C", "C", "N", "C", "C", "C", "C", "C", "C", "H", "H", "H", "H", "H", "H", "H", "H", "H"],
 "positions": [[-3.299, 1.045, 0.452], [-2.38, 0.335, 0.131], [-1.268, -0.512, -0.301], [-1.265, -0.48, -1.88], [-0.213, -1.42, -2.367], [0.548, -2.198, -2.759], [0.053, -0.115, 0.329], [0.998, -1.096, 0.617], [2.236, -0.746, 1.143], [2.538, 0.589, 1.386], [1.597, 1.572, 1.1], [0.359, 1.222, 0.574], [-4.108, 1.664, 0.753], [-1.491, -1.541, -0.012], [-2.161, -0.689, -2.275], [-0.903, 0.541, -2.161], [0.771, -2.136, 0.421], [2.963, -1.515, 1.363], [3.499, 0.861, 1.798], [1.824, 2.611, 1.291], [-0.378, 1.987, 0.368]],
 "forces": [[-0.013, 0.015, 0.0], [0.012, -0.023, 0.104], [-0.546, -0.089, -0.487], [5.274, 1.325, 1.965], [-0.947, 0.246, -0.054], [0.104, 0.045, 0.067], [-0.018, -0.011, -0.279], [-0.003, -0.005, -0.013], [0.005, -0.004, 0.021], [0.007, -0.01, -0.001], [0.004, 0.023, 0.013], [-0.026, 0.01, -0.021], [-0.005, 0.001, -0.005], [0.001, -0.01, 0.066], [-3.234, -0.77, -1.391], [-0.606, -0.734, 0.023], [-0.002, 0.0, -0.004], [-0.005, -0.001, -0.003], [-0.004, 0.0, -0.004], [0.0, -0.005, 0.001], [0.003, -0.005, 0.0]]}

Bond to hydrogen, length, relaxed length, force on H away from its neighbour:
C1–H13 1.062 1.062 0.003
C3–H14 1.092 1.092 0.027
C4–H15 1.001 1.089 3.603
C4–H16 1.119 1.090 -0.871
C8–H17 1.082 1.082 0.001
C9–H18 1.081 1.081 -0.003
C10–H19 1.080 1.080 -0.005
C11–H20 1.081 1.081 -0.005
C12–H21 1.082 1.082 -0.006

CC(=O)/C=C/C1CCC1

Energy above the relaxed shape: 4.413 eV

{"atoms": ["C", "C", "O", "C", "C", "C", "C", "C", "C", "H", "H", "H", "H", "H", "H", "H", "H", "H", "H", "H", "H"],
 "positions": [[-1.439, 2.565, -1.708], [-1.663, 1.064, -2.094], [-2.324, 0.942, -2.993], [-1.143, 0.038, -1.339], [-0.195, 0.195, -0.225], [0.208, -0.99, 0.345], [1.88, -0.96, 0.712], [1.549, -1.533, 2.037], [0.201, -0.912, 2.038], [-1.656, 2.812, -0.72], [-0.379, 2.71, -1.717], [-1.842, 3.291, -2.354], [-1.369, -0.963, -1.731], [0.163, 1.14, 0.024], [-0.161, -2.025, -0.007], [2.308, -0.18, 0.66], [2.407, -1.619, -0.049], [2.286, -1.167, 2.858], [1.654, -2.759, 2.087], [-0.602, -1.392, 2.295], [0.239, 0.078, 2.202]],
 "forces": [[1.996, -1.593, 0.333], [3.312, 6.279, 5.979], [-6.105, -2.567, -8.777], [4.197, -1.752, 4.377], [-5.469, -0.846, -6.493], [3.832, -2.104, 4.184], [-6.099, -12.688, -3.062], [3.232, -2.415, 2.955], [2.694, -1.392, -4.684], [-0.892, 0.184, 1.814], [1.008, 0.261, -0.241], [-0.879, 0.247, -1.025], [0.065, 0.331, 0.558], [0.46, 1.312, 0.675], [0.646, 2.022, 0.305], [4.92, 10.96, -0.286], [-0.423, 0.46, 1.082], [-1.314, -0.683, -1.004], [-0.751, 3.158, -0.278], [-4.35, -2.452, 2.44], [-0.082, 3.28, 1.146]]}

Bond to hydrogen, length, relaxed length, force on H away from its neighbour:
C1–H10 1.041 1.089 1.951
C1–H11 1.070 1.089 1.036
C1–H12 1.052 1.085 1.137
C4–H13 1.099 1.084 -0.514
C5–H14 1.041 1.087 1.511
C6–H15 1.154 1.092 -2.113
C7–H16 0.891 1.090 11.972
C7–H17 1.136 1.087 -1.188
C8–H18 1.162 1.087 -1.757
C8–H19 1.232 1.088 -3.219
C9–H20 0.970 1.088 5.460
C9–H21 1.004 1.091 3.418

COC(=O)/C=C(/O)CNC(C)=O

Energy above the relaxed shape: 5.577 eV

{"atoms": ["C", "O", "C", "O", "C", "C", "O", "C", "N", "C", "C", "O", "H", "H", "H", "H", "H", "H", "H", "H", "H", "H", "H"],
 "positions": [[-3.342, 2.615, 1.171], [-3.207, 1.23, 0.757], [-1.737, 0.962, 0.742], [-1.092, 1.641, 1.305], [-1.62, -0.443, 0.177], [-0.595, -1.167, 0.148], [-0.564, -2.226, -0.501], [0.839, -0.615, 0.784], [1.795, -0.324, -0.311], [2.429, -1.317, -0.945], [3.474, -0.757, -1.776], [2.01, -2.426, -0.903], [-4.351, 2.872, 1.311], [-2.869, 3.355, 0.834], [-3.057, 2.584, 2.545], [-2.66, -0.788, -0.156], [0.314, -2.561, -0.507], [1.045, -1.662, 1.375], [0.423, 0.278, 1.286], [1.947, 0.688, -0.439], [3.22, -0.946, -2.952], [3.554, 0.241, -1.903], [4.252, -1.424, -1.561]],
 "forces": [[-3.413, -7.25, 8.497], [2.077, 2.251, -1.088], [-9.664, -9.221, -4.493], [8.222, 7.407, 5.093], [-7.41, 4.849, 0.481], [6.436, 2.597, 1.761], [-1.201, -4.359, -2.004], [-3.155, -3.405, -1.143], [-1.841, 1.637, 3.179], [-1.418, 4.265, -0.695], [-0.837, -3.862, -4.923], [0.095, -3.597, 0.314], [-1.503, -0.171, -0.581], [4.561, 5.113, -3.48], [-0.432, 0.401, -3.872], [1.936, 0.316, 0.177], [1.675, -0.909, -0.285], [0.501, 3.123, -0.828], [1.519, -0.579, 0.317], [0.423, -1.354, -0.057], [0.332, -0.446, 2.618], [0.921, 3.156, 1.091], [2.173, 0.038, -0.08]]}

Bond to hydrogen, length, relaxed length, force on H away from its neighbour:
C1–H13 1.051 1.084 1.324
C1–H14 0.941 1.087 7.562
C1–H15 1.404 1.087 -3.887
C5–H16 1.145 1.079 -1.905
O7–H17 0.940 0.979 1.891
C8–H18 1.220 1.091 -2.997
C8–H19 1.106 1.082 -0.895
N9–H20 1.031 1.003 -1.259
C11–H21 1.218 1.087 -2.528
C11–H22 1.009 1.087 3.057
C11–H23 1.047 1.088 1.574

C/N=C(\Cc1cccs1)c1ccccc1

Energy above the relaxed shape: 0.576 eV

{"atoms": ["C", "N", "C", "C", "C", "C", "C", "C", "S", "C", "C", "C", "C", "C", "C", "H", "H", "H", "H", "H", "H", "H", "H", "H", "H", "H", "H", "H"],
 "positions": [[2.182, 0.339, -2.261], [1.43, -0.658, -1.51], [0.321, -0.286, -1.053], [-0.356, 1.05, -1.198], [0.037, 1.958, -0.019], [0.992, 1.806, 0.858], [1.041, 2.842, 1.842], [0.133, 3.788, 1.627], [-0.878, 3.394, 0.274], [-0.464, -1.336, -0.238], [-0.126, -2.655, -0.377], [-0.805, -3.656, 0.331], [-1.884, -3.312, 1.213], [-2.21, -1.921, 1.259], [-1.516, -0.942, 0.56], [1.785, 0.377, -3.303], [3.227, -0.012, -2.326], [2.161, 1.328, -1.794], [-1.452, 0.96, -1.243], [0.009, 1.503, -2.12], [1.652, 0.914, 0.938], [1.812, 2.897, 2.651], [-0.077, 4.69, 2.161], [0.687, -2.939, -1.023], [-0.518, -4.706, 0.291], [-2.376, -4.054, 1.756], [-3.014, -1.642, 1.948], [-1.826, 0.042, 0.677]],
 "forces": [[0.559, -0.496, -0.733], [0.904, 0.491, -0.511], [-2.14, -1.492, 1.473], [0.573, 0.736, 0.484], [-2.637, -0.182, -2.814], [2.834, -1.54, 2.521], [2.15, -0.567, 1.024], [-1.545, 0.89, -0.507], [0.26, 0.169, 0.114], [0.832, 2.022, -1.403], [-0.044, -1.814, 0.435], [-1.107, 0.285, 1.203], [2.241, 2.574, -2.501], [-0.625, -1.552, 1.182], [-0.253, -2.224, 0.437], [0.292, 0.174, 0.66], [-0.491, 0.308, 0.009], [0.022, -0.077, -0.186], [0.495, -0.088, -0.068], [-0.26, 0.128, -0.028], [-0.576, 0.8, -0.334], [-0.9, -0.131, -0.858], [0.076, 0.196, 0.252], [0.12, 0.133, -0.093], [0.088, 0.308, -0.299], [-0.812, -0.81, 0.811], [0.216, 0.117, -0.365], [-0.273, 1.64, 0.094]]}

Bond to hydrogen, length, relaxed length, force on H away from its neighbour:
C1–H16 1.116 1.092 -0.714
C1–H17 1.104 1.086 -0.563
C1–H18 1.094 1.092 -0.149
C4–H19 1.101 1.091 -0.483
C4–H20 1.090 1.090 -0.010
C6–H21 1.113 1.081 -1.007
C7–H22 1.119 1.078 -1.247
C8–H23 1.069 1.076 0.276
C11–H24 1.077 1.080 0.111
C12–H25 1.089 1.082 -0.263
C13–H26 1.043 1.081 1.382
C14–H27 1.095 1.082 -0.358
C15–H28 1.038 1.080 1.646